## Geometry (calculated, gas phase, Å, at the energy minimum)

### C(=C\[C@@H]1C[C@@H]1C1CC1)/Oc1ccccc1, C14H16O

31
C(=C\[C@@H]1C[C@@H]1C1CC1)/Oc1ccccc1
H 2.729 2.802 -1.332
C -0.028 -2.834 4.422
H 0.325 -2.868 5.443
H 1.236 3.485 -3.962
H -1.019 -4.740 4.527
C 0.272 -1.734 3.634
C -1.228 -3.829 2.595
H 0.391 3.465 -0.999
H -1.807 -4.644 2.185
C 0.595 2.934 -1.920
H -1.248 -2.708 0.757
H 1.740 4.687 -2.687
C -0.927 -2.734 1.788
C -0.901 0.796 -1.689
O 0.175 -0.580 1.596
H -0.997 0.516 -3.900
C -0.082 0.317 -0.563
H -1.391 2.656 -2.741
C -0.333 0.772 -3.088
H -1.960 0.593 -1.599
C -0.784 -3.886 3.909
H -1.672 -0.429 0.644
C -0.610 -0.252 0.518
H 0.991 0.455 -0.604
C 1.438 3.678 -2.919
C -0.183 -1.686 2.319
H 0.850 -0.905 4.015
H 0.675 0.399 -3.192
H 2.259 1.637 -2.645
C 2.034 2.553 -2.121
C -0.538 2.086 -2.394

Rotational constants (GHz): 1.933, 0.207, 0.193

### C(=C\[C@@H]1C[C@H]1C1CC1)/Oc1ccccc1, C14H16O

31
C(=C\[C@@H]1C[C@H]1C1CC1)/Oc1ccccc1
H 3.360 1.746 3.215
H 5.396 2.911 2.398
C 4.888 2.680 0.323
H 2.112 1.094 -0.821
H 5.770 3.189 -0.037
C -1.603 -0.577 0.255
C 2.616 1.374 1.249
H -1.883 0.298 -0.319
H 0.175 1.512 0.419
C -2.013 -1.895 -0.357
H -1.912 -2.014 -2.521
H -0.022 -1.318 1.596
H -4.062 -3.226 -2.838
C 4.676 2.523 1.691
C -3.869 -1.154 -2.040
C -0.341 -0.470 1.001
H -4.411 -3.063 -1.055
C -2.753 -1.366 0.834
C 3.544 1.874 2.158
C -2.629 -1.936 -1.714
C 0.417 0.623 0.990
H 4.116 2.281 -1.637
H -4.337 -0.576 -1.258
H -1.344 -2.721 -0.148
C -3.932 -2.654 -1.933
H -2.586 -1.855 1.783
C 3.958 2.174 -0.573
H -3.935 -0.715 -3.023
O 1.536 0.719 1.781
H -3.749 -0.972 0.700
C 2.819 1.513 -0.120

Rotational constants (GHz): 1.932, 0.192, 0.179

### C(=C/[C@@H]1C[C@@H]1C1CC1)/c1ccncc1, C13H15N

29
C(=C/[C@@H]1C[C@@H]1C1CC1)/c1ccncc1
C 1.788 0.870 1.269
C 3.501 2.414 1.960
H -1.229 -3.619 -0.958
H -2.956 -0.780 0.510
C -2.561 0.086 -0.001
C 2.673 2.603 -0.145
C 0.924 -0.281 1.557
H 2.726 0.854 3.209
H -0.148 -1.594 -1.828
C -1.854 -2.749 -1.088
C -1.201 -1.495 -1.599
C 1.810 1.530 0.037
H -0.820 1.428 0.235
H -3.100 -1.842 -2.679
C -0.311 -0.507 1.082
C -1.597 -0.135 -1.126
H -3.241 0.922 -0.071
H 4.189 2.782 2.711
H 1.187 1.198 -0.780
H -1.704 -2.831 -3.310
H -1.623 0.615 -1.908
C -1.099 0.385 0.214
H 1.336 -1.005 2.251
C -2.129 -2.275 -2.488
H -2.655 -2.656 -0.371
C 2.679 1.332 2.240
N 3.510 3.060 0.791
H 2.699 3.119 -1.096
H -0.795 -1.429 1.383

Rotational constants (GHz): 1.774, 0.312, 0.299